**Isomers (computed, gas phase, 298.15 K)**

C16H26N4O4 (±4 kJ/mol)

isomer,relative enthalpy (kJ/mol)
NNc1cccc(O[C@@H]2CC[C@@]3(NO)COCC[C@H]3CCO2)c1N,73
N[C@@H]1CCCC[C@H]1C(=O)CON[C@H](Cc1cnccn1)OCCO,0

C14H11NS (±1.1 kJ/mol)

isomer,relative enthalpy (kJ/mol)
C#C[C@@H](C=C)S/C=C/c1ccc(C#N)cc1,0
C#C[C@@H](C=C)S/C=C\c1ccc(C#N)cc1,2

C9H14BN3O3S2 (±1.2 kJ/mol)

isomer,relative enthalpy (kJ/mol)
C[C@@H](c1ncc[nH]1)[C@@H]1SS[C@@H](C(N)=O)[C@@H]1B(O)O,0
C[C@@H](c1ncc[nH]1)[C@@H]1SS[C@H](C(N)=O)[C@@H]1B(O)O,37
C[C@@H](c1ncc[nH]1)[C@H]1SS[C@@H](C(N)=O)[C@@H]1B(O)O,15
C[C@@H](c1ncc[nH]1)[C@@H]1SS[C@H](C(N)=O)[C@H]1B(O)O,15

C8H12BN3O3 (±1 kJ/mol)

isomer,relative enthalpy (kJ/mol)
OB(O)[C@@H]1C[C@H](COc2ccnnc2)N1,0
OB(O)[C@@H]1C[C@@H](COc2ccnnc2)N1,4